Heats of reaction (computed, gas phase, 298.15 K, ±0.03 eV)

reaction                                                                                  type                                               reaction enthalpy (eV)  ΔG (eV)  log10 K
CN(C)CC(N)C(Cl)C(C)(C)C + hydrogen chloride (Cl) = CN(C)CC(N)CC(C)(C)C + chlorine (ClCl)  reverse of the chlorination of a saturated carbon  1.246                   1.177    -19.9
CN(C)C(Cl)C(N)CC(C)(C)C + hydrogen chloride (Cl) = CN(C)CC(N)CC(C)(C)C + chlorine (ClCl)  reverse of the chlorination of a saturated carbon  1.575                   1.531    -25.9